Calculated positions (Å) and forces (eV/Å, ±0.009), distorted molecules. Atoms in the order of the SMILES, hydrogens last

C=C(O)CO/C=C\[N+](=O)[O-]:

Energy above the relaxed shape: 1.855 eV

atom x y z Fx Fy Fz
C1 -0.049 -1.035 -2.573 0.868 3.251 3.252
C2 0.216 -0.045 -1.565 0.101 -5.769 -5.536
O3 1.503 0.075 -1.214 -0.651 3.115 4.725
C4 -0.849 0.771 -1.047 -0.830 2.344 -1.305
O5 -0.632 1.018 0.273 0.210 -0.703 4.785
C6 -0.871 -0.066 1.166 1.523 2.910 -2.755
C7 -0.118 -0.392 2.174 2.055 1.899 0.115
N8 1.153 0.343 2.590 -7.167 -4.957 3.094
O9 1.749 0.866 1.796 5.312 4.476 -5.901
O10 1.353 0.221 3.758 1.154 0.233 2.478
H11 0.729 -1.587 -3.052 0.320 -0.148 -0.021
H12 -1.047 -1.132 -2.880 -1.099 -0.258 -0.467
H13 1.417 0.608 -0.251 0.918 -1.854 -3.354
H14 -1.868 0.411 -1.247 0.419 -0.220 -0.168
H15 -0.755 1.815 -1.467 -0.286 -0.967 -0.005
H16 -1.645 -0.645 0.843 -2.205 -1.550 -0.414
H17 -0.324 -1.137 2.838 -0.641 -1.805 1.478

C=C(CO/C=C\c1cccs1)CC(=O)O:

Energy above the relaxed shape: 1.846 eV

atom x y z Fx Fy Fz
C1 1.344 1.420 3.255 -0.484 -2.146 -2.782
C2 0.827 0.537 2.269 2.232 2.243 4.250
C3 -0.588 0.536 2.007 -1.450 0.556 -2.498
O4 -0.746 0.317 0.576 3.588 0.606 0.390
C5 -1.896 0.122 0.048 -3.009 -0.476 0.011
C6 -2.191 0.114 -1.253 1.161 -0.163 0.055
C7 -1.218 0.297 -2.300 1.081 1.090 1.102
C8 -1.477 0.351 -3.617 -3.656 -1.726 -1.899
C9 -0.420 0.547 -4.505 2.164 1.338 0.381
C10 0.726 0.853 -3.786 0.080 -0.127 0.820
S11 0.498 0.781 -2.002 -1.270 -0.587 -2.211
C12 1.672 -0.555 1.711 1.549 2.838 -1.437
C13 1.248 -1.874 1.951 -5.445 -7.467 3.196
O14 0.259 -2.354 2.669 3.696 3.287 -2.530
O15 1.951 -2.842 1.330 2.591 4.867 -1.532
H16 2.413 1.304 3.487 -0.669 0.269 0.147
H17 0.760 2.232 3.695 0.219 -0.427 -0.226
H18 -1.072 1.472 2.200 -0.074 0.640 0.515
H19 -1.122 -0.247 2.450 -0.560 -1.261 1.115
H20 -2.699 -0.074 0.732 -0.441 -0.085 0.443
H21 -3.191 -0.164 -1.489 -0.503 0.001 -0.397
H22 -2.537 0.076 -4.012 1.934 0.615 0.852
H23 -0.454 0.648 -5.594 -0.167 -0.284 0.582
H24 1.721 1.124 -4.131 -0.380 -0.137 -0.053
H25 2.714 -0.485 2.095 -0.569 0.116 -0.379
H26 1.705 -0.396 0.594 0.207 -0.379 0.909
H27 1.655 -3.676 1.495 -1.825 -3.206 1.172